# Isomers of C13H20N2O4S2 (computed, gas phase, 298.15 K, machine-learned potential, ±0.013 eV)

isomer: ΔH relative to the lowest isomer listed (eV)
- N[C@@H]1[C@H]2CCCC[C@@H]2CO[C@@H]1Sc1coc(S(N)(=O)=O)c1: 0.000
- N[C@@H]1[C@@H]2CCCC[C@H]2CO[C@H]1Sc1coc(S(N)(=O)=O)c1: 0.017
- N[C@@H]1[C@@H]2CCCC[C@H]2CO[C@@H]1Sc1coc(S(N)(=O)=O)c1: 0.023
- N[C@@H]1[C@@H]2CCCC[C@@H]2CO[C@@H]1Sc1coc(S(N)(=O)=O)c1: 0.221